Computed enthalpies of homolysis (gas phase, 298.15 K, ±1.9 kJ/mol)

**N#CCCC(N)=O**

| bond | radicals formed | enthalpy of homolysis (kJ/mol) |
| --- | --- | --- |
| C-C | [CH2]C#N + [CH2]C(N)=O | 335.2 |
| C-C | [CH2]CC#N + N[C]=O | 370.2 |
| C-H | N#C[CH]CC(N)=O + [H] | 391.1 |
| C-H | N#CC[CH]C(N)=O + [H] | 402.3 |
| C-N | N#CCC[C]=O + [NH2] | 418.2 |
| N-H | N#CCCC([NH])=O + [H] | 473.9 |
| C-C | [C]#N + [CH2]CC(N)=O | 506.7 |

**CCC(=O)C1CCCS1**

| bond | radicals formed | enthalpy of homolysis (kJ/mol) |
| --- | --- | --- |
| C-C | CC[C]=O + [CH]1CCCS1 | 317.3 |
| C-H | CCC(=O)[C]1CCCS1 + [H] | 338.2 |
| C-C | [CH3] + [CH2]C(=O)C1CCCS1 | 354.4 |
| C-C | [CH2]C + O=[C]C1CCCS1 | 357.1 |
| C-H | C[CH]C(=O)C1CCCS1 + [H] | 382.4 |
| C-H | CCC(=O)C1CC[CH]S1 + [H] | 386.0 |
| C-H | CCC(=O)C1C[CH]CS1 + [H] | 411.7 |
| C-H | CCC(=O)C1[CH]CCS1 + [H] | 414.0 |
| C-H | [CH2]CC(=O)C1CCCS1 + [H] | 425.5 |

**C=C(O)CCC**

| bond | radicals formed | enthalpy of homolysis (kJ/mol) |
| --- | --- | --- |
| C-C | [CH2]C(=C)O + [CH2]C | 321.7 |
| O-H | C=C([O])CCC + [H] | 354.2 |
| C-H | C=C(O)[CH]CC + [H] | 371.2 |
| C-C | [CH2]CC(=C)O + [CH3] | 376.7 |
| C-H | C=C(O)C[CH]C + [H] | 415.9 |
| C-H | [CH2]CCC(=C)O + [H] | 424.0 |
| C-C | C=[C]O + [CH2]CC | 426.1 |
| C-O | C=[C]CCC + [OH] | 458.3 |
| C-H | [CH]=C(O)CCC + [H] | 473.9 |

**OB(O)c1nnco1**

| bond | radicals formed | enthalpy of homolysis (kJ/mol) |
| --- | --- | --- |
| O-H | [O]B(O)c1nnco1 + [H] | 497.8 |
| C-H | OB(O)c1nn[c]o1 + [H] | 507.1 |
| C-B | O[B]O + [c]1nnco1 | 545.6 |
| B-O | [OH] + O[B]c1nnco1 | 637.8 |